# Conformers, computed (isolated molecules, atoms numbered as in the SMILES, hydrogens last, from a machine-learned potential, ±0.004 eV)

## CN(/C=C\P(C)C)CCCl

conformer,shape,energy above the lowest (eV)
1,C1-N2-C3-C4 -172°; C3-C4-P5-C6 145°; C1-N2-C8-C9 91°; N2-C8-C9-Cl10 -71°,0.000
2,C1-N2-C3-C4 -174°; C3-C4-P5-C6 -105°; C1-N2-C8-C9 92°; N2-C8-C9-Cl10 -72°,0.003
3,C1-N2-C3-C4 5°; C3-C4-P5-C6 126°; C1-N2-C8-C9 72°; N2-C8-C9-Cl10 -180°,0.018
4,C1-N2-C3-C4 -1°; C3-C4-P5-C6 127°; C1-N2-C8-C9 -89°; N2-C8-C9-Cl10 66°,0.048

## CN(/C=C\P(C)C)CO

conformer,shape,energy above the lowest (eV)
1,C1-N2-C3-C4 -154°; C3-C4-P5-C6 146°; C1-N2-C8-O9 74°; N2-C8-O9-H23 87°,0.000
2,C1-N2-C3-C4 -6°; C3-C4-P5-C6 131°; C1-N2-C8-O9 -67°; N2-C8-O9-H23 -64°,0.144

## CN(/C=C\P(C)C)Cc1ccc(C(F)(F)F)cc1

conformer,shape,energy above the lowest (eV)
1,C1-N2-C3-C4 -163°; C3-C4-P5-C6 124°; C1-N2-C8-C9 79°; N2-C8-C9-C10 13°; C11-C12-C13-F14 77°,0.000
2,C1-N2-C3-C4 176°; C3-C4-P5-C6 -142°; C1-N2-C8-C9 109°; N2-C8-C9-C10 -18°; C11-C12-C13-F14 -24°,0.008
3,C1-N2-C3-C4 3°; C3-C4-P5-C6 126°; C1-N2-C8-C9 65°; N2-C8-C9-C10 -148°; C11-C12-C13-F14 111°,0.025
4,C1-N2-C3-C4 -3°; C3-C4-P5-C6 131°; C1-N2-C8-C9 -66°; N2-C8-C9-C10 147°; C11-C12-C13-F14 -75°,0.025
5,C1-N2-C3-C4 10°; C3-C4-P5-C6 119°; C1-N2-C8-C9 -69°; N2-C8-C9-C10 144°; C11-C12-C13-F14 142°,0.046

## CN(/C=C\S(C)(=O)=O)CC(F)F

conformer,shape,energy above the lowest (eV)
1,C1-N2-C3-C4 176°; C3-C4-S5-C6 -163°; C1-N2-C9-C10 -81°; N2-C9-C10-F11 177°,0.000
2,C1-N2-C3-C4 -175°; C3-C4-S5-C6 -96°; C1-N2-C9-C10 80°; N2-C9-C10-F11 -64°,0.009
3,C1-N2-C3-C4 12°; C3-C4-S5-C6 154°; C1-N2-C9-C10 -86°; N2-C9-C10-F11 -68°,0.044
4,C1-N2-C3-C4 -11°; C3-C4-S5-C6 -159°; C1-N2-C9-C10 -88°; N2-C9-C10-F11 58°,0.112

## CN(/C=C/S(C)(=O)=O)CCCl

conformer,shape,energy above the lowest (eV)
1,C1-N2-C3-C4 5°; C3-C4-S5-C6 108°; C1-N2-C9-C10 63°; N2-C9-C10-Cl11 61°,0.000
2,C1-N2-C3-C4 -2°; C3-C4-S5-C6 109°; C1-N2-C9-C10 -87°; N2-C9-C10-Cl11 67°,0.011
3,C1-N2-C3-C4 2°; C3-C4-S5-C6 111°; C1-N2-C9-C10 91°; N2-C9-C10-Cl11 -63°,0.013
4,C1-N2-C3-C4 -4°; C3-C4-S5-C6 -112°; C1-N2-C9-C10 -75°; N2-C9-C10-Cl11 179°,0.027

## CN(/C=C\S(C)(=O)=O)CCCl

conformer,shape,energy above the lowest (eV)
1,C1-N2-C3-C4 -177°; C3-C4-S5-C6 179°; C1-N2-C9-C10 86°; N2-C9-C10-Cl11 -72°,0.000
2,C1-N2-C3-C4 177°; C3-C4-S5-C6 87°; C1-N2-C9-C10 -86°; N2-C9-C10-Cl11 75°,0.014
3,C1-N2-C3-C4 -11°; C3-C4-S5-C6 -156°; C1-N2-C9-C10 78°; N2-C9-C10-Cl11 -179°,0.017
4,C1-N2-C3-C4 -6°; C3-C4-S5-C6 -158°; C1-N2-C9-C10 73°; N2-C9-C10-Cl11 66°,0.021
5,C1-N2-C3-C4 178°; C3-C4-S5-C6 167°; C1-N2-C9-C10 86°; N2-C9-C10-Cl11 -172°,0.049